Distorted molecules, calculated forces (eV/Å, ±0.009) and positions (Å). Atoms in the order of the SMILES, hydrogens last

# COO/C=C/C#N

Energy above the relaxed shape: 0.614 eV

atom Fx Fy Fz x y z
C1 0.677 10.197 -0.832 1.821 -1.382 -0.521
O2 -0.310 -1.006 0.067 0.471 -0.937 -0.832
O3 0.655 -0.354 0.077 0.459 0.500 -1.011
C4 -0.018 -0.062 0.059 -0.516 1.037 -0.257
C5 -0.020 -0.013 0.033 -1.359 0.395 0.559
C6 -0.018 0.019 0.014 -2.323 1.147 1.289
N7 0.012 -0.013 -0.016 -3.110 1.745 1.894
H8 -0.224 -1.300 -0.836 2.130 -0.784 0.399
H9 -0.588 -1.134 0.929 2.475 -0.950 -1.350
H10 -0.191 -6.327 0.540 1.824 -2.334 -0.433
H11 0.016 -0.012 -0.027 -0.539 2.107 -0.409
H12 0.010 0.006 -0.008 -1.333 -0.674 0.685

# O=C(CF)/N=C/c1ccccc1

Energy above the relaxed shape: 8.058 eV

atom Fx Fy Fz x y z
O1 -3.369 0.007 -0.008 1.563 1.796 -2.697
C2 12.223 -4.032 9.301 0.337 1.656 -2.538
C3 -11.861 7.544 -8.788 -0.634 1.955 -3.283
F4 -0.292 -2.208 1.266 -0.205 2.815 -4.430
N5 -16.705 9.588 -15.940 -0.122 0.862 -1.240
C6 16.164 -10.027 13.824 0.602 0.478 -0.540
C7 -0.351 0.162 1.332 0.335 -0.438 0.647
C8 3.609 4.430 -8.415 1.281 -0.917 1.545
C9 5.101 -4.045 7.804 0.899 -1.636 2.529
C10 -9.120 1.560 0.911 -0.263 -2.081 2.859
C11 -3.174 -9.630 11.183 -1.336 -1.409 2.008
C12 0.735 7.658 -12.576 -0.981 -0.793 1.035
H13 0.776 0.358 -0.121 -1.296 1.120 -3.596
H14 2.804 -2.988 0.526 -1.573 2.863 -2.995
H15 0.679 0.532 0.438 1.671 0.460 -0.797
H16 -1.682 0.014 1.502 2.372 -0.804 1.158
H17 -0.125 -0.002 -1.070 1.664 -1.887 3.315
H18 2.333 0.181 -1.789 -0.803 -2.465 3.828
H19 1.560 1.202 -0.991 -2.386 -1.790 2.309
H20 0.694 -0.307 1.612 -1.714 -0.446 0.211